## Tautomers, calculated (gas phase, 298.15 K, from a machine-learned potential, ±2 kJ/mol)

tautomer A	tautomer B	ΔH (A to B) (kJ/mol)	ΔG (A to B) (kJ/mol)	B at equilibrium (%)
CC(=O)C1C=C(O)N(CN)C1	CC(=O)C1CC(=O)N(CN)C1	-99	-104	>99
C=C(O)C1C=C(O)N(CN)C1	CC(=O)C1CC(=O)N(CN)C1	-143	-152	>99
CC(O)=C1C=C(O)N(CN)C1	CC(=O)C1CC(=O)N(CN)C1	-128	-133	>99
CC(O)=C1CC(=O)N(CN)C1	CC(=O)C1CC(=O)N(CN)C1	-38	-39	>99